Bond strengths, computed (gas phase, 298.15 K, machine-learned potential, ±0.02 eV):

**CCOC(=O)NCN(C)C**

bond: radicals formed; bond dissociation enthalpy (eV)
- N-H: CCOC(=O)[N]CN(C)C + [H] (hydrogen atom); 4.672
- C-H: [CH2]COC(=O)NCN(C)C + [H] (hydrogen atom); 4.457
- C-N: CCO[C]=O + CN(C)C[NH]; 4.428
- C-O: CC[O] + CN(C)CN[C]=O; 4.300
- C-H: C[CH]OC(=O)NCN(C)C + [H] (hydrogen atom); 4.234
- C-H: CCOC(=O)N[CH]N(C)C + [H] (hydrogen atom); 4.081
- C-H: [CH2]N(C)CNC(=O)OCC + [H] (hydrogen atom); 4.044
- C-N: CCOC([NH])=O + [CH2]N(C)C; 3.937
- C-C: [CH3] (methyl radical) + [CH2]OC(=O)NCN(C)C; 3.904
- C-O: [CH2]C (ethyl radical) + CN(C)CNC([O])=O; 3.873
- C-N: CCOC(=O)NC[N]C + [CH3] (methyl radical); 3.483
- C-N: [CH2]NC(=O)OCC + C[N]C; 3.313

**CCOC(=O)NCNC(C)=O**

- N-H: CCOC(=O)[N]CNC(C)=O + [H] (hydrogen atom); 4.818
- N-H: CCOC(=O)NC[N]C(C)=O + [H] (hydrogen atom); 4.782
- C-N: CCO[C]=O + CC(=O)NC[NH]; 4.503
- C-H: [CH2]COC(=O)NCNC(C)=O + [H] (hydrogen atom); 4.463
- C-O: CC[O] + CC(=O)NCN[C]=O; 4.355
- C-N: CCOC(=O)NC[NH] + C[C]=O (acetyl radical); 4.301
- C-H: [CH2]C(=O)NCNC(=O)OCC + [H] (hydrogen atom); 4.264
- C-H: CCOC(=O)N[CH]NC(C)=O + [H] (hydrogen atom); 4.248
- C-H: C[CH]OC(=O)NCNC(C)=O + [H] (hydrogen atom); 4.241
- C-N: CCOC([NH])=O + [CH2]NC(C)=O; 4.076
- C-N: [CH2]NC(=O)OCC + CC([NH])=O; 4.067
- C-O: [CH2]C (ethyl radical) + CC(=O)NCNC([O])=O; 3.917
- C-C: [CH3] (methyl radical) + [CH2]OC(=O)NCNC(C)=O; 3.913
- C-C: CCOC(=O)NCN[C]=O + [CH3] (methyl radical); 3.875

**CN(C)CNC(=O)OCBr**

- N-H: CN(C)C[N]C(=O)OCBr + [H] (hydrogen atom); 4.729
- C-N: CN(C)C[NH] + O=[C]OCBr; 4.522
- C-H: CN(C)CNC(=O)O[CH]Br + [H] (hydrogen atom); 4.304
- C-O: CN(C)CN[C]=O + [O]CBr; 4.166
- C-H: CN(C)[CH]NC(=O)OCBr + [H] (hydrogen atom); 4.072
- C-H: [CH2]N(C)CNC(=O)OCBr + [H] (hydrogen atom); 4.033
- C-N: [CH2]N(C)C + [NH]C(=O)OCBr; 4.018
- C-O: CN(C)CNC([O])=O + [CH2]Br; 3.777
- C-N: [CH3] (methyl radical) + C[N]CNC(=O)OCBr; 3.466
- C-N: C[N]C + [CH2]NC(=O)OCBr; 3.327
- C-Br: [CH2]OC(=O)NCN(C)C + [Br] (bromine atom); 2.967

**CN(C)CNC(=O)OCC(=O)O**

- O-H: CN(C)CNC(=O)OCC([O])=O + [H] (hydrogen atom); 4.863
- C-O: CN(C)CNC(=O)OC[C]=O + [OH] (hydroxyl radical); 4.780
- N-H: CN(C)C[N]C(=O)OCC(=O)O + [H] (hydrogen atom); 4.682
- C-N: CN(C)C[NH] + O=[C]OCC(=O)O; 4.580
- C-O: CN(C)CN[C]=O + [O]CC(=O)O; 4.395
- C-H: [CH2]N(C)CNC(=O)OCC(=O)O + [H] (hydrogen atom); 4.161
- C-H: CN(C)[CH]NC(=O)OCC(=O)O + [H] (hydrogen atom); 4.129
- C-H: CN(C)CNC(=O)O[CH]C(=O)O + [H] (hydrogen atom); 4.049
- C-N: [CH2]N(C)C + [NH]C(=O)OCC(=O)O; 4.019
- C-C: [CH2]OC(=O)NCN(C)C + O=[C]O; 3.941
- C-O: CN(C)CNC([O])=O + [CH2]C(=O)O; 3.642
- C-N: [CH3] (methyl radical) + C[N]CNC(=O)OCC(=O)O; 3.524
- C-N: C[N]C + [CH2]NC(=O)OCC(=O)O; 3.378